Calculated electron affinities of radicals (gas phase, 298.15 K, from a machine-learned potential, ±0.5 kcal/mol)

radical	anion	electron affinity (kcal/mol)
CSC1COC(=O)[C]1N	CSC1COC(=O)[C-]1N	35.2
CSC1COC(=O)C1[NH]	CSC1COC(=O)C1[NH-]	38.4
C[Si](C)(C)[C]1CCOC1=O	C[Si](C)(C)[C-]1CCOC1=O	48.0
C[Si](C)(C)C1[CH]C(=O)OC1	C[Si](C)(C)C1[CH-]C(=O)OC1	39.3
C[Si](C)(C)C1COC(=O)[C]1C1CCC1	C[Si](C)(C)C1COC(=O)[C-]1C1CCC1	37.5